## Reaction enthalpies from bond strengths, computed (gas phase, 298.15 K, bond dissociation enthalpies in kcal/mol, from a machine-learned potential, ±0.6 kcal/mol)

CCC(O)NC(=O)c1ccccc1 + Br (hydrogen bromide) → Brc1ccccc1 (bromobenzene) + CCC(O)NC=O: ΔH 12.7 kcal/mol
  broken: C-C in CCC(O)NC(=O)c1ccccc1 102.7, Br-H in Br (hydrogen bromide) 87.2
  formed: C-Br in Brc1ccccc1 (bromobenzene) 82.1, C-H in CCC(O)NC=O 95.1